Conformers, computed (isolated molecules, atoms numbered as in the SMILES, hydrogens last, machine-learned potential, ±0.4 kJ/mol):

O=C(O)C[C@H]1C[N@@]1B(O)O:

| conformer | shape | relative energy (kJ/mol) |
| --- | --- | --- |
| 1 | O1-C2-O3-H11 0°; O1-C2-C4-C5 -111°; C2-C4-C5-C6 86°; C6-N7-B8-O9 129°; N7-B8-O9-H17 175° | 0.00 |
| 2 | O1-C2-O3-H11 -3°; O1-C2-C4-C5 153°; C2-C4-C5-C6 -151°; C6-N7-B8-O9 128°; N7-B8-O9-H17 176° | 0.95 |
| 3 | O1-C2-O3-H11 0°; O1-C2-C4-C5 -116°; C2-C4-C5-C6 88°; C6-N7-B8-O9 -37°; N7-B8-O9-H17 -173° | 3.20 |

O=C(O)C[C@H]1CN1C(=O)O:

| conformer | shape | relative energy (kJ/mol) |
| --- | --- | --- |
| 1 | O1-C2-O3-H11 1°; O1-C2-C4-C5 6°; C2-C4-C5-C6 -140°; C6-N7-C8-O9 40°; N7-C8-O10-H17 4°; hydrogen bond O10-H···O1 1.88 Å | 0.00 |
| 2 | O1-C2-O3-H11 0°; O1-C2-C4-C5 -23°; C2-C4-C5-C6 -160°; C6-N7-C8-O9 40°; N7-C8-O10-H17 -178° | 13.37 |
| 3 | O1-C2-O3-H11 -2°; O1-C2-C4-C5 132°; C2-C4-C5-C6 -148°; C6-N7-C8-O9 42°; N7-C8-O10-H17 -176° | 15.18 |
| 4 | O1-C2-O3-H11 0°; O1-C2-C4-C5 -2°; C2-C4-C5-C6 88°; C6-N7-C8-O9 -31°; N7-C8-O10-H17 -180° | 26.16 |
| 5 | O1-C2-O3-H11 0°; O1-C2-C4-C5 -4°; C2-C4-C5-C6 88°; C6-N7-C8-O9 -36°; N7-C8-O10-H17 0° | 26.31 |

O=C(O)C[N@]1C[C@H]1CCl:

| conformer | shape | relative energy (kJ/mol) |
| --- | --- | --- |
| 1 | O1-C2-O3-H10 -1°; O1-C2-C4-N5 -18°; C2-C4-N5-C6 146°; C6-C7-C8-Cl9 -88° | 0.00 |
| 2 | O1-C2-O3-H10 -179°; O1-C2-C4-N5 163°; C2-C4-N5-C6 -100°; C6-C7-C8-Cl9 151°; hydrogen bond O3-H···N5 1.98 Å | 1.46 |
| 3 | O1-C2-O3-H10 178°; O1-C2-C4-N5 -167°; C2-C4-N5-C6 171°; C6-C7-C8-Cl9 147°; hydrogen bond O3-H···N5 2.01 Å | 1.71 |
| 4 | O1-C2-O3-H10 -179°; O1-C2-C4-N5 165°; C2-C4-N5-C6 -101°; C6-C7-C8-Cl9 -88°; hydrogen bond O3-H···N5 1.97 Å | 2.74 |
| 5 | O1-C2-O3-H10 1°; O1-C2-C4-N5 21°; C2-C4-N5-C6 -80°; C6-C7-C8-Cl9 152° | 3.31 |